Distorted molecules, calculated positions (Å) and forces (eV/Å, ±0.009). Atoms in the order of the SMILES, hydrogens last

NC(=O)[C@H]1NC(=O)[C@H]1CO

Energy above the relaxed shape: 2.788 eV

atom	x (Å)	y (Å)	z (Å)	Fx (eV/Å)	Fy (eV/Å)	Fz (eV/Å)
N1	1.035	1.545	1.334	-1.192	4.785	0.825
C2	1.111	0.289	1.051	0.846	-4.410	-0.470
O3	2.216	-0.241	0.853	-0.779	-0.178	-0.175
C4	-0.252	-0.628	0.967	4.516	3.007	-2.111
N5	-1.348	0.204	1.142	-2.316	0.833	-3.194
C6	-1.826	0.067	-0.214	-0.477	-2.147	1.287
O7	-2.916	0.285	-0.665	0.820	0.559	-0.137
C8	-0.566	-0.915	-0.660	-2.027	5.740	5.752
C9	0.195	-0.356	-1.705	6.080	0.783	0.375
O10	1.467	-1.213	-1.920	-0.203	2.819	4.243
H11	0.134	2.053	1.354	0.913	-0.938	0.079
H12	1.872	2.165	1.405	-0.987	-1.402	-0.303
H13	-0.133	-1.466	1.578	0.168	-1.337	0.786
H14	-1.972	0.373	1.896	-0.188	-0.180	0.690
H15	-0.814	-1.866	-0.549	-1.312	-4.213	-1.106
H16	-0.270	-0.367	-2.573	-2.453	-0.932	-4.138
H17	0.416	0.787	-1.720	0.118	-1.737	1.180
H18	1.965	-0.986	-0.954	-1.528	-1.050	-3.584

CO[C@H](C=O)/C=C\B(O)O

Energy above the relaxed shape: 0.755 eV

atom	x (Å)	y (Å)	z (Å)	Fx (eV/Å)	Fy (eV/Å)	Fz (eV/Å)
C1	0.713	1.844	1.311	-3.647	0.013	-0.674
O2	0.260	0.504	1.091	0.836	-0.592	1.374
C3	-0.772	0.387	0.193	0.184	2.952	-3.767
C4	-1.947	1.163	0.642	0.232	-1.524	3.633
O5	-2.601	1.957	0.087	-1.347	1.968	-2.217
C6	-1.173	-0.989	-0.110	1.384	-0.617	-0.231
C7	-0.321	-1.834	-0.696	-1.074	-2.410	0.030
B8	1.113	-1.627	-1.203	2.073	0.988	-0.491
O9	2.030	-0.727	-0.649	-1.721	-0.298	0.527
O10	1.514	-2.371	-2.293	0.953	0.421	0.212
H11	-0.149	2.494	1.684	1.261	-0.689	-0.565
H12	1.436	1.761	2.017	2.045	-0.047	2.122
H13	1.115	2.195	0.401	0.370	0.812	-1.089
H14	-0.474	0.964	-0.792	-0.242	-1.195	1.253
H15	-2.191	0.935	1.712	0.056	-0.141	-0.046
H16	-2.143	-1.283	0.184	-0.947	-0.408	0.286
H17	-0.661	-2.913	-0.828	0.160	1.505	0.070
H18	1.567	-0.278	0.114	0.755	-0.578	-0.899
H19	2.451	-2.187	-2.551	-1.332	-0.161	0.472